## Proton affinities, calculated (isolated molecules, 298.15 K, from a machine-learned potential, ±0.6 kcal/mol)

### CC(=O)N1CC1C

ion formed        atom  proton affinity (kcal/mol)
CC(=[OH+])N1CC1C  O     212.3

### COc1cc(C=O)on1

ion formed          atom  proton affinity (kcal/mol)
COc1cc(C=O)o[nH+]1  N     202.0
COc1cc(C=[OH+])on1  O     189.1
C[OH+]c1cc(C=O)on1  O     167.5

### CC(=O)Oc1cc(O)oc1OC(C)=O

ion formed                     atom  proton affinity (kcal/mol)
CC(=O)Oc1oc(O)cc1OC(C)=[OH+]   O     205.2
CC(=O)Oc1cc(O)oc1OC(C)=[OH+]   O     204.3
CC(=O)Oc1cc([OH2+])oc1OC(C)=O  O     168.7

### C=CC1CC1S(C)=O

ion formed          atom  proton affinity (kcal/mol)
C=CC1CC1S(C)=[OH+]  O     216.5

### CC(C)c1ccc2ccc(S)nc2c1

ion formed                   atom  proton affinity (kcal/mol)
CC(C)c1ccc2ccc(S)[nH+]c2c1   N     228.3
CC(C)c1ccc2ccc([SH2+])nc2c1  S     191.4

### CC(=O)c1nnsc1SCc1ccccc1

ion formed                   atom  proton affinity (kcal/mol)
CC(=O)c1[nH+]nsc1SCc1ccccc1  N     216.3
CC(=[OH+])c1nnsc1SCc1ccccc1  O     211.2
CC(=O)c1n[nH+]sc1SCc1ccccc1  N     207.2

### Cc1nc[nH]c1O

ion formed         atom  proton affinity (kcal/mol)
Cc1[nH+]c[nH]c1O   N     229.8
Cc1nc[nH]c1[OH2+]  O     168.9

### CC(C)(C)COCc1ccccc1

ion formed               atom  proton affinity (kcal/mol)
CC(C)(C)C[OH+]Cc1ccccc1  O     203.7

### O=C(C=CC1CO1)OCCc1ccccc1

ion formed                    atom  proton affinity (kcal/mol)
[OH+]=C(C=CC1CO1)OCCc1ccccc1  O     214.5

### CC(=O)c1cccc(NCS(C)(=O)=O)c1

ion formed                         atom  proton affinity (kcal/mol)
CC(=[OH+])c1cccc(NCS(C)(=O)=O)c1   O     208.6
CC(=O)c1cccc([NH2+]CS(C)(=O)=O)c1  N     208.4
CC(=O)c1cccc(NCS(C)(=O)=[OH+])c1   O     198.6

### CSc1ccc(C(C)(C)C)cc1

ion formed                atom  proton affinity (kcal/mol)
C[SH+]c1ccc(C(C)(C)C)cc1  S     205.4

### NCN=CC=Cc1ccncc1

ion formed             atom  proton affinity (kcal/mol)
NC[NH+]=CC=Cc1ccncc1   N     228.3
NCN=CC=Cc1cc[nH+]cc1   N     226.4
[NH3+]CN=CC=Cc1ccncc1  N     218.6